Distorted molecules, calculated positions (Å), relaxed positions (Å), forces (eV/Å, ±0.009) and work on the way back, half of force times distance (eV). Atoms in the order of the SMILES, hydrogens last

# CP(C)COS(C)(=O)=O

20
positions, relaxed positions, forces, work
C -1.076 -1.419 -1.625 -1.012 -1.447 -1.633 -0.619 -0.576 2.454 -0.022
P -1.221 0.391 -1.748 -1.158 0.374 -1.758 -0.148 -0.868 -0.466 0.005
C -2.607 0.595 -0.607 -2.554 0.667 -0.606 0.013 2.721 1.649 0.099
C 0.226 0.816 -0.763 0.243 0.854 -0.661 -1.209 3.442 3.960 0.257
O 0.105 0.258 0.768 0.151 0.248 0.658 2.589 0.385 -2.694 0.206
S 1.498 -0.597 1.249 1.365 -0.597 1.209 -3.188 -0.863 -4.502 0.302
C 2.490 0.698 1.877 2.388 0.643 1.923 -2.399 -4.313 5.359 0.364
O 0.777 -1.383 2.207 0.823 -1.399 2.246 2.067 -0.186 0.473 0.058
O 2.173 -1.190 0.041 2.067 -1.185 0.116 -1.477 1.504 3.445 0.211
H -1.831 -1.877 -2.246 -1.851 -1.899 -2.161 -0.106 -0.300 -0.123 -0.001
H -0.107 -1.642 -1.962 -0.091 -1.774 -2.111 1.261 -0.669 -0.783 0.113
H -1.114 -1.866 -0.529 -1.017 -1.789 -0.598 -0.203 1.137 -2.091 0.106
H -3.556 0.254 -1.012 -3.468 0.299 -1.068 0.156 -0.222 -0.142 0.006
H -2.730 1.743 -0.440 -2.672 1.737 -0.436 0.054 -1.848 -0.194 0.007
H -2.394 0.158 0.395 -2.405 0.163 0.347 -0.247 0.122 -0.801 0.021
H 0.300 2.021 -0.633 0.244 1.934 -0.515 -0.341 -2.768 -0.181 0.119
H 1.173 0.512 -1.081 1.174 0.548 -1.136 1.161 -0.850 -0.941 0.011
H 1.840 1.077 2.678 1.828 1.141 2.708 0.328 0.250 -0.260 0.002
H 2.698 1.367 1.215 2.690 1.340 1.146 1.468 3.749 -4.112 0.085
H 3.290 0.175 2.365 3.258 0.137 2.333 0.840 0.156 -0.051 -0.016

Sum of the work: 1.935 eV. Energy above the relaxed shape: 2.033 eV

# C#CC/C(C)=C\[C@H]1CO1

19
positions, relaxed positions, forces, work
C -1.803 2.356 -1.773 -1.768 2.354 -1.707 3.024 -5.094 9.292 0.365
C -1.442 1.789 -0.676 -1.430 1.794 -0.694 -1.610 2.899 -5.323 0.045
C -0.951 1.135 0.547 -0.991 1.109 0.523 -1.374 -2.810 -1.488 0.082
C 0.422 0.534 0.373 0.422 0.586 0.396 -0.509 7.926 1.359 0.222
C 1.480 1.660 0.440 1.481 1.643 0.335 -0.549 -0.454 -4.831 0.257
C 0.718 -0.673 0.335 0.728 -0.715 0.328 2.901 -6.950 -0.832 0.163
C -0.163 -1.835 0.349 -0.208 -1.850 0.349 -1.996 -0.236 0.254 0.047
C 0.205 -3.125 -0.258 0.140 -3.106 -0.320 -5.199 -0.343 -0.203 0.172
O 0.285 -2.964 1.115 0.238 -2.996 1.098 0.377 -0.109 0.854 -0.014
H -2.046 2.860 -2.573 -2.075 2.845 -2.596 -1.186 2.208 -3.682 0.043
H -1.679 0.311 0.814 -1.694 0.314 0.758 0.590 0.928 -0.244 0.004
H -0.946 1.796 1.347 -1.028 1.819 1.352 0.027 1.371 1.414 0.018
H 1.467 2.275 1.285 1.465 2.252 1.241 -0.266 0.650 1.351 -0.037
H 1.243 2.363 -0.534 1.303 2.315 -0.506 0.653 -1.431 2.402 0.088
H 2.476 1.240 0.257 2.471 1.206 0.229 -0.168 0.201 0.232 -0.006
H 1.777 -1.027 0.200 1.772 -0.998 0.250 -0.838 0.733 0.359 0.022
H -1.262 -1.664 0.497 -1.262 -1.640 0.478 1.146 -0.112 -0.274 0.001
H 1.041 -3.189 -0.804 1.088 -3.174 -0.840 3.286 -0.334 -1.663 0.105
H -0.684 -3.751 -0.687 -0.650 -3.754 -0.678 1.693 0.959 1.022 0.032

Sum of the work: 1.608 eV. Energy above the relaxed shape: 1.616 eV